**Computed proton affinities of CC(C)(C)c1ccc(N)cc1 (isolated molecules, 298.15 K, ±2 kJ/mol)**

ion formed: atom | proton affinity (kJ/mol)
CC(C)(C)c1ccc([NH3+])cc1: N | 894.0